## Conformers of C=C(C)/C=C(\SC)C1CC1, computed (gas phase, atoms numbered as in the SMILES, hydrogens last, from a machine-learned potential, ±0.1 kcal/mol)

conformer	shape	ΔE (kcal/mol)
1	C1-C2-C4-C5 175°; C4-C5-S6-C7 155°; C4-C5-C8-C9 -24°	0.00
2	C1-C2-C4-C5 -178°; C4-C5-S6-C7 -156°; C4-C5-C8-C9 -36°	0.07
3	C1-C2-C4-C5 40°; C4-C5-S6-C7 50°; C4-C5-C8-C9 -137°	1.01
4	C1-C2-C4-C5 -44°; C4-C5-S6-C7 -32°; C4-C5-C8-C9 99°	2.67